Conformers (computed, gas phase, atoms numbered as in the SMILES, hydrogens last, from a machine-learned potential, ±0.4 kJ/mol)

O=C1NC(=O)[C@H](Br)[C@@H]1CO

conformer	shape	relative energy (kJ/mol)
1	C6-C8-C9-O10 171°; C8-C9-O10-H16 60°; hydrogen bond O10-H···O1 2.17 Å	0.0
2	C6-C8-C9-O10 64°; C8-C9-O10-H16 -173°	5.8
3	C6-C8-C9-O10 -58°; C8-C9-O10-H16 159°	7.1
4	C6-C8-C9-O10 -79°; C8-C9-O10-H16 -72°	9.5

O=C1NC(=O)[C@@H](CO)[C@@H]1Cl

conformer	shape	relative energy (kJ/mol)
1	C4-C6-C7-O8 65°; C6-C7-O8-H15 -166°	0.0
2	C4-C6-C7-O8 -66°; C6-C7-O8-H15 54°; hydrogen bond O8-H···O5 2.13 Å	0.0
3	C4-C6-C7-O8 177°; C6-C7-O8-H15 73°	7.3
4	C4-C6-C7-O8 -168°; C6-C7-O8-H15 -56°	10.8

O=C1NC(=O)[C@@H](CO)[C@@H]1S

conformer	shape	relative energy (kJ/mol)
1	C4-C6-C7-O8 -66°; C6-C7-O8-H15 53°; C6-C9-S10-H17 -168°; hydrogen bond O8-H···O5 2.12 Å	0.0
2	C4-C6-C7-O8 64°; C6-C7-O8-H15 -169°; C6-C9-S10-H17 -169°	1.4
3	C4-C6-C7-O8 66°; C6-C7-O8-H15 -165°; C6-C9-S10-H17 -64°	6.9
4	C4-C6-C7-O8 177°; C6-C7-O8-H15 72°; C6-C9-S10-H17 -168°	7.3
5	C4-C6-C7-O8 -171°; C6-C7-O8-H15 -61°; C6-C9-S10-H17 -167°	9.4

O=C1NC(=O)[C@@H](Cc2ccccc2)[C@@H]1[SiH3]

conformer	shape	relative energy (kJ/mol)
1	C4-C6-C7-C8 65°; C6-C7-C8-C9 99°	0.0
2	C4-C6-C7-C8 67°; C6-C7-C8-C9 100°	0.0
3	C4-C6-C7-C8 -176°; C6-C7-C8-C9 75°	0.8
4	C4-C6-C7-C8 -71°; C6-C7-C8-C9 97°	12.1

O=C1NC(=O)[C@@H](Cl)[C@@H]1S

conformer	shape	relative energy (kJ/mol)
1	C6-C8-S9-H13 -162°	0.0
2	C6-C8-S9-H13 -59°	4.1
3	C6-C8-S9-H13 63°	5.8

O=C1NC(=O)[C@@H](OC(F)(F)F)[C@@H]1CCO

conformer	shape	relative energy (kJ/mol)
1	C4-C6-O7-C8 -128°; C6-O7-C8-F9 -179°; C6-C12-C13-C14 -47°; C12-C13-C14-O15 -43°; C13-C14-O15-H23 -62°	0.0
2	C4-C6-O7-C8 -152°; C6-O7-C8-F9 65°; C6-C12-C13-C14 -168°; C12-C13-C14-O15 -47°; C13-C14-O15-H23 85°; hydrogen bond O15-H···O1 2.18 Å	7.3
3	C4-C6-O7-C8 -113°; C6-O7-C8-F9 179°; C6-C12-C13-C14 166°; C12-C13-C14-O15 -61°; C13-C14-O15-H23 169°	8.5
4	C4-C6-O7-C8 -154°; C6-O7-C8-F9 -63°; C6-C12-C13-C14 70°; C12-C13-C14-O15 -71°; C13-C14-O15-H23 171°	8.5
5	C4-C6-O7-C8 -102°; C6-O7-C8-F9 176°; C6-C12-C13-C14 73°; C12-C13-C14-O15 60°; C13-C14-O15-H23 -173°	9.4